Acidities, computed (gas phase, 298.15 K, from a machine-learned potential, ±0.5 kcal/mol)

**O=CCC(O)C(=O)O**

ion formed: atom | deprotonation enthalpy (kcal/mol)
O=CCC(O)C(=O)[O-]: O | 327.2
O=CC[C-](O)C(=O)O: C | 360.1

**CSC1CCN(S)CC1**

CSC1CCN([S-])CC1: S | 350.4

**NCC(O)C(=O)OCC(F)(F)F**

NC[C-](O)C(=O)OCC(F)(F)F: C | 358.0
NCC([O-])C(=O)OCC(F)(F)F: O | 360.2